## Conformers, calculated (isolated molecules, atoms numbered as in the SMILES, hydrogens last, ±0.1 kcal/mol)

### C[C@@H](Cl)N1[C@H](F)C[C@@H](NO)[C@H]2NC[C@@]3(F)[C@@H](NN)CS[C@]213

| conformer | shape | relative energy (kcal/mol) |
| --- | --- | --- |
| 1 | C1-C2-N4-C5 -53°; C7-C8-N9-O10 -166°; C8-N9-O10-H31 122°; C14-C16-N17-N18 -172°; C16-N17-N18-H38 88° | 0.00 |
| 2 | C1-C2-N4-C5 -30°; C7-C8-N9-O10 -67°; C8-N9-O10-H31 130°; C14-C16-N17-N18 -78°; C16-N17-N18-H38 -30° | 1.09 |
| 3 | C1-C2-N4-C5 -56°; C7-C8-N9-O10 -176°; C8-N9-O10-H31 124°; C14-C16-N17-N18 -84°; C16-N17-N18-H38 51° | 3.08 |
| 4 | C1-C2-N4-C5 -58°; C7-C8-N9-O10 -67°; C8-N9-O10-H31 128°; C14-C16-N17-N18 -169°; C16-N17-N18-H38 -32° | 4.32 |
| 5 | C1-C2-N4-C5 135°; C7-C8-N9-O10 -166°; C8-N9-O10-H31 122°; C14-C16-N17-N18 -68°; C16-N17-N18-H38 -88° | 4.88 |

### C[C@@H](Cl)N1[C@H](F)C[C@H](NO)[C@@H]2NC[C@@]3(F)[C@@H](NN)CS[C@]213

| conformer | shape | relative energy (kcal/mol) |
| --- | --- | --- |
| 1 | C1-C2-N4-C5 -51°; C7-C8-N9-O10 61°; C8-N9-O10-H31 127°; C14-C16-N17-N18 -79°; C16-N17-N18-H38 -30° | 0.00 |
| 2 | C1-C2-N4-C5 -74°; C7-C8-N9-O10 -69°; C8-N9-O10-H31 127°; C14-C16-N17-N18 -64°; C16-N17-N18-H38 92°; hydrogen bond N18-H···N12 2.29 Å | 2.83 |
| 3 | C1-C2-N4-C5 138°; C7-C8-N9-O10 58°; C8-N9-O10-H31 122°; C14-C16-N17-N18 77°; C16-N17-N18-H38 -146° | 4.05 |
| 4 | C1-C2-N4-C5 -77°; C7-C8-N9-O10 54°; C8-N9-O10-H31 124°; C14-C16-N17-N18 75°; C16-N17-N18-H38 70° | 5.50 |

### C[C@@H](Cl)OC(=O)c1nnoc1S(N)(=O)=O

| conformer | shape | relative energy (kcal/mol) |
| --- | --- | --- |
| 1 | C1-C2-O4-C5 160°; C2-O4-C5-O6 -2°; O4-C5-C7-N8 -9°; O10-C11-S12-N13 -133°; C11-S12-N13-H20 -60°; hydrogen bond N13-H···O6 2.02 Å | 0.00 |
| 2 | C1-C2-O4-C5 159°; C2-O4-C5-O6 -3°; O4-C5-C7-N8 8°; O10-C11-S12-N13 134°; C11-S12-N13-H20 -77°; hydrogen bond N13-H···O6 2.02 Å | 0.64 |
| 3 | C1-C2-O4-C5 88°; C2-O4-C5-O6 -1°; O4-C5-C7-N8 10°; O10-C11-S12-N13 133°; C11-S12-N13-H20 60°; hydrogen bond N13-H···O6 2.02 Å | 2.10 |
| 4 | C1-C2-O4-C5 -61°; C2-O4-C5-O6 2°; O4-C5-C7-N8 9°; O10-C11-S12-N13 133°; C11-S12-N13-H20 -77°; hydrogen bond N13-H···O6 2.01 Å | 2.99 |

### C[C@@H](Cl)O[C@@](OC[N+](=O)[O-])(C(=O)O)c1cnsn1

| conformer | shape | relative energy (kcal/mol) |
| --- | --- | --- |
| 1 | C1-C2-O4-C5 149°; C2-O4-C5-O6 174°; O4-C5-O6-C7 -31°; C5-O6-C7-N8 93°; O6-C7-N8-O9 -175°; hydrogen bond O13-H···O10 1.96 Å | 0.00 |
| 2 | C1-C2-O4-C5 149°; C2-O4-C5-O6 169°; O4-C5-O6-C7 40°; C5-O6-C7-N8 -91°; O6-C7-N8-O9 -17° | 1.05 |
| 3 | C1-C2-O4-C5 155°; C2-O4-C5-O6 -73°; O4-C5-O6-C7 -58°; C5-O6-C7-N8 101°; O6-C7-N8-O9 8° | 1.15 |
| 4 | C1-C2-O4-C5 154°; C2-O4-C5-O6 -73°; O4-C5-O6-C7 -59°; C5-O6-C7-N8 99°; O6-C7-N8-O9 13° | 1.29 |
| 5 | C1-C2-O4-C5 145°; C2-O4-C5-O6 54°; O4-C5-O6-C7 78°; C5-O6-C7-N8 111°; O6-C7-N8-O9 -170°; hydrogen bond O13-H···O4 2.00 Å | 1.34 |

### C[C@@H](Cl)O[C@](OC[N+](=O)[O-])(C(=O)O)c1cnsn1

| conformer | shape | relative energy (kcal/mol) |
| --- | --- | --- |
| 1 | C1-C2-O4-C5 157°; C2-O4-C5-O6 -78°; O4-C5-O6-C7 -52°; C5-O6-C7-N8 98°; O6-C7-N8-O9 -168° | 0.00 |
| 2 | C1-C2-O4-C5 144°; C2-O4-C5-O6 51°; O4-C5-O6-C7 -163°; C5-O6-C7-N8 88°; O6-C7-N8-O9 -9° | 1.88 |
| 3 | C1-C2-O4-C5 145°; C2-O4-C5-O6 60°; O4-C5-O6-C7 64°; C5-O6-C7-N8 96°; O6-C7-N8-O9 176° | 1.98 |
| 4 | C1-C2-O4-C5 155°; C2-O4-C5-O6 -78°; O4-C5-O6-C7 -52°; C5-O6-C7-N8 99°; O6-C7-N8-O9 12° | 2.09 |
| 5 | C1-C2-O4-C5 -44°; C2-O4-C5-O6 67°; O4-C5-O6-C7 172°; C5-O6-C7-N8 -96°; O6-C7-N8-O9 -178° | 3.54 |

### C[C@@H](Cl)O[C@@H]1[C@@H](CNc2nnns2)O[C@@H]1[Si](C)(C)C

| conformer | shape | relative energy (kcal/mol) |
| --- | --- | --- |
| 1 | C1-C2-O4-C5 175°; C2-O4-C5-C6 -63°; C5-C6-C7-N8 -69°; C6-C7-N8-C9 -75°; C7-N8-C9-N10 -13° | 0.00 |
| 2 | C1-C2-O4-C5 172°; C2-O4-C5-C6 -67°; C5-C6-C7-N8 171°; C6-C7-N8-C9 74°; C7-N8-C9-N10 13° | 0.81 |
| 3 | C1-C2-O4-C5 175°; C2-O4-C5-C6 -144°; C5-C6-C7-N8 55°; C6-C7-N8-C9 -165°; C7-N8-C9-N10 -165° | 1.91 |
| 4 | C1-C2-O4-C5 169°; C2-O4-C5-C6 -76°; C5-C6-C7-N8 158°; C6-C7-N8-C9 170°; C7-N8-C9-N10 -14° | 2.16 |
| 5 | C1-C2-O4-C5 170°; C2-O4-C5-C6 -75°; C5-C6-C7-N8 161°; C6-C7-N8-C9 171°; C7-N8-C9-N10 164° | 2.86 |